Computed bonds broken and formed (isolated molecules, 298.15 K, bond dissociation enthalpies in kJ/mol, ±2 kJ/mol)

CC(C)(C)c1cscc1[N+](=O)[O-] + Br -> CBr + CC(C)c1cscc1[N+](=O)[O-]: ΔH 13.9 kJ/mol
  broken: C-C in CC(C)(C)c1cscc1[N+](=O)[O-] 321.5, Br-H in Br 364.7
  formed: C-Br in CBr 293.5, C-H in CC(C)c1cscc1[N+](=O)[O-] 378.8